Conformers (computed, gas phase, atoms numbered as in the SMILES, hydrogens last, machine-learned potential, ±0.1 kcal/mol)

**C=C(C)[C@@H](Br)COC**

| conformer | shape | ΔE (kcal/mol) |
| --- | --- | --- |
| 1 | C1-C2-C4-Br5 109°; C2-C4-C6-O7 59°; C4-C6-O7-C8 -179° | 0.00 |
| 2 | C1-C2-C4-Br5 109°; C2-C4-C6-O7 52°; C4-C6-O7-C8 71° | 0.23 |
| 3 | C1-C2-C4-Br5 111°; C2-C4-C6-O7 168°; C4-C6-O7-C8 176° | 1.03 |
| 4 | C1-C2-C4-Br5 -111°; C2-C4-C6-O7 66°; C4-C6-O7-C8 179° | 1.23 |
| 5 | C1-C2-C4-Br5 -109°; C2-C4-C6-O7 170°; C4-C6-O7-C8 177° | 1.64 |

**O=[N+]([O-])Oc1ccc(Cc2ccccc2)cc1**

| conformer | shape | ΔE (kcal/mol) |
| --- | --- | --- |
| 1 | O1-N2-O4-C5 1°; N2-O4-C5-C6 -91°; C7-C8-C9-C10 135°; C8-C9-C10-C11 118° | 0.00 |
| 2 | O1-N2-O4-C5 -1°; N2-O4-C5-C6 92°; C7-C8-C9-C10 -122°; C8-C9-C10-C11 61° | 0.03 |
| 3 | O1-N2-O4-C5 0°; N2-O4-C5-C6 91°; C7-C8-C9-C10 135°; C8-C9-C10-C11 -60° | 0.04 |
| 4 | O1-N2-O4-C5 1°; N2-O4-C5-C6 93°; C7-C8-C9-C10 138°; C8-C9-C10-C11 -70° | 0.05 |
| 5 | O1-N2-O4-C5 -180°; N2-O4-C5-C6 93°; C7-C8-C9-C10 117°; C8-C9-C10-C11 -44° | 0.11 |

**O=C(O[C@@H](S[C@@H]1CNCN1)c1ccccc1)[C@@H]1CCc2n[nH]nc21**

| conformer | shape | ΔE (kcal/mol) |
| --- | --- | --- |
| 1 | O1-C2-O3-C4 5°; C2-O3-C4-S5 99°; O3-C4-S5-C6 -73°; C4-S5-C6-C7 -170°; O3-C4-C11-C12 -43° | 0.00 |
| 2 | O1-C2-O3-C4 3°; C2-O3-C4-S5 86°; O3-C4-S5-C6 81°; C4-S5-C6-C7 -68°; O3-C4-C11-C12 173° | 1.47 |
| 3 | O1-C2-O3-C4 -11°; C2-O3-C4-S5 157°; O3-C4-S5-C6 -71°; C4-S5-C6-C7 82°; O3-C4-C11-C12 137° | 2.18 |
| 4 | O1-C2-O3-C4 2°; C2-O3-C4-S5 80°; O3-C4-S5-C6 78°; C4-S5-C6-C7 -69°; O3-C4-C11-C12 168° | 2.93 |
| 5 | O1-C2-O3-C4 3°; C2-O3-C4-S5 115°; O3-C4-S5-C6 58°; C4-S5-C6-C7 45°; O3-C4-C11-C12 10°; hydrogen bond N10-H···N23 2.27 Å | 3.39 |